**Calculated bond lengths and angles (gas phase, atoms numbered as in the SMILES, hydrogens last)**

**c1nc2cnncc2o1**

bond: length (Å)
C1:N2: 1.286
N2:C3: 1.396
C3:C4: 1.393
C4:N5: 1.329
N5:N6: 1.342
N6:C7: 1.330
C7:C8: 1.385
C8:O9: 1.362
O9:C1: 1.367
C8:C3: 1.376
C1-H10: 1.076
C4-H11: 1.080
C7-H12: 1.080

angle: value (degrees)
N2-C1-O9: 116.8
C1-N2-C3: 102.9
N2-C3-C4: 133.7
N2-C3-C8: 109.1
C4-C3-C8: 117.2
C3-C4-N5: 120.7
C4-N5-N6: 121.1
N5-N6-C7: 121.2
N6-C7-C8: 119.2
C7-C8-O9: 131.1
C7-C8-C3: 120.6
O9-C8-C3: 108.3
C8-O9-C1: 102.9

**C[C@H](CC(=O)O)OC(=O)CC(C)(C)C**

bond: length (Å)
C1-C2: 1.513
C2-C3: 1.511
C3-C4: 1.505
C4=O5: 1.201
C4-O6: 1.349
C2-O7: 1.443
O7-C8: 1.349
C8=O9: 1.205
C8-C10: 1.504
C10-C11: 1.543
C11-C12: 1.527
C11-C13: 1.527
C11-C14: 1.527
C1-H15: 1.090
C1-H16: 1.090
C1-H17: 1.087
C2-H18: 1.088
C3-H19: 1.089
C3-H20: 1.092
O6-H21: 0.966
C10-H22: 1.089
C10-H23: 1.090
C12-H24: 1.090
C12-H25: 1.091
C12-H26: 1.091
C13-H27: 1.091
C13-H28: 1.091
C13-H29: 1.091
C14-H30: 1.091
C14-H31: 1.088
C14-H32: 1.091

angle: value (degrees)
C1-C2-C3: 112.4
C1-C2-O7: 110.0
C3-C2-O7: 105.2
C2-C3-C4: 112.3
C3-C4-O5: 125.7
C3-C4-O6: 111.5
O5-C4-O6: 122.8
C2-O7-C8: 115.8
O7-C8-O9: 123.3
O7-C8-C10: 111.5
O9-C8-C10: 125.2
C8-C10-C11: 113.1
C10-C11-C12: 110.4
C10-C11-C13: 107.4

**CC(=O)N[C@H](F)CC(C)C**

bond: length (Å)
C1-C2: 1.507
C2=O3: 1.213
C2-N4: 1.373
N4-C5: 1.419
C5-F6: 1.397
C5-C7: 1.511
C7-C8: 1.527
C8-C9: 1.525
C8-C10: 1.523
C1-H11: 1.089
C1-H12: 1.085
C1-H13: 1.088
N4-H14: 1.005
C5-H15: 1.086
C7-H16: 1.094
C7-H17: 1.092
C8-H18: 1.094
C9-H19: 1.090
C9-H20: 1.090
C9-H21: 1.092
C10-H22: 1.091
C10-H23: 1.090
C10-H24: 1.090

angle: value (degrees)
C1-C2-O3: 122.6
C1-C2-N4: 114.8
O3-C2-N4: 122.5
C2-N4-C5: 122.5
N4-C5-F6: 109.3
N4-C5-C7: 112.5
F6-C5-C7: 107.6
C5-C7-C8: 114.2
C7-C8-C9: 111.9
C7-C8-C10: 109.6
C9-C8-C10: 110.7